# Enthalpies of isomers, calculated (isolated molecules, 298.15 K)

## C12H21NO3 (±1.1 kJ/mol)

{"isomer": "O=[N+]([O-])[C@H]1CCC[C@H]2[C@@H](CCCC[C@@H]2O)C1", "enthalpy_above_the_lowest_of_these_kj_per_mol": 0.0}
{"isomer": "O=[N+]([O-])[C@H]1CCC[C@H]2[C@@H](CCCC[C@H]2O)C1", "enthalpy_above_the_lowest_of_these_kj_per_mol": 0.8}
{"isomer": "O=[N+]([O-])[C@H]1CCC[C@H]2[C@H](CCCC[C@H]2O)C1", "enthalpy_above_the_lowest_of_these_kj_per_mol": 0.8}
{"isomer": "O=[N+]([O-])[C@H]1CCC[C@H]2[C@H](CCCC[C@@H]2O)C1", "enthalpy_above_the_lowest_of_these_kj_per_mol": 3.5}

## C10H9ClFNO2 (±3 kJ/mol)

{"isomer": "C=Cc1ccc(CNC(=O)O)c(Cl)c1F", "enthalpy_above_the_lowest_of_these_kj_per_mol": 0.0}
{"isomer": "COCc1c(F)cc(Cl)c(OC)c1C#N", "enthalpy_above_the_lowest_of_these_kj_per_mol": 183.2}

## C16H30N4O2Si (±4 kJ/mol)

{"isomer": "CC(=O)[C@H]1C[C@@H]2N[C@H](/N=N/[C@@H]3C[C@H]([Si](C)(C)C)CN3)COC[C@@H]21", "enthalpy_above_the_lowest_of_these_kj_per_mol": 0.0}
{"isomer": "C[Si](C)(C)C[C@H]1CNC[C@]1(N)/C=C/N1CCC[C@@]1(C=O)/C=N/O", "enthalpy_above_the_lowest_of_these_kj_per_mol": 14.5}

## C6H13N5O2S (±1 kJ/mol)

{"isomer": "CO[C@H](c1nnns1)N(C)[C@@H](N)CO", "enthalpy_above_the_lowest_of_these_kj_per_mol": 0.0}
{"isomer": "CO[C@H](c1nnns1)N(C)[C@H](N)CO", "enthalpy_above_the_lowest_of_these_kj_per_mol": 8.4}